Distorted molecules, computed positions (Å) and forces (eV/Å, ±0.009). Atoms in the order of the SMILES, hydrogens last

O=C(COC(F)(F)F)SC[N+](=O)[O-]

Energy above the relaxed shape: 0.223 eV

17
positions, forces
O -1.849 -0.314 0.200 -3.811 0.204 -0.109
C -0.694 -0.225 0.132 3.498 -0.121 0.586
C 0.129 -1.477 0.249 0.698 -0.438 1.068
O 1.507 -1.177 0.106 0.506 0.568 -0.240
C 2.388 -2.094 0.529 0.636 0.852 0.737
F 3.632 -1.643 0.282 -1.115 -0.272 0.282
F 2.266 -2.305 1.863 0.204 0.014 -0.659
F 2.237 -3.247 -0.071 -0.077 -0.765 -0.263
S 0.250 1.285 0.090 0.247 -0.050 -0.278
C -1.136 2.361 0.015 -0.765 0.165 0.087
N -1.794 2.487 -1.337 0.151 -0.969 -1.871
O -2.669 3.332 -1.458 0.393 -0.155 0.504
O -1.438 1.716 -2.245 -0.305 0.854 1.218
H -0.173 -2.146 -0.522 -0.348 -0.615 -0.572
H -0.044 -1.938 1.247 -0.125 0.383 -0.644
H -1.940 2.006 0.663 0.137 0.123 -0.028
H -0.843 3.365 0.275 0.076 0.221 0.182

CO[C@@](O)(CNC(C)=O)C(=O)O

Energy above the relaxed shape: 7.156 eV

23
positions, forces
C -1.162 -0.555 -2.144 9.042 0.122 3.027
O -0.532 0.768 -1.384 -2.032 -3.212 0.833
C -1.184 0.814 -0.130 -0.080 0.351 2.756
O -2.559 0.588 -0.261 -0.324 4.576 -0.495
C -0.800 -0.195 1.187 -1.150 6.721 -2.000
N 0.196 -0.963 0.853 7.522 -7.447 -0.774
C 1.540 -0.587 0.812 0.688 2.849 -3.746
C 2.598 -1.702 0.285 3.344 11.633 5.069
O 1.898 0.664 0.734 -1.144 -4.412 1.215
C -0.866 2.446 0.389 10.150 -13.920 3.031
O -1.413 3.225 -0.070 -14.097 14.024 -7.542
O 0.370 2.767 0.668 3.030 -2.276 1.943
H -0.184 -0.757 -2.718 -2.382 0.413 -0.222
H -1.211 -1.409 -1.471 -0.059 0.334 0.551
H -2.055 -0.359 -2.456 -4.729 1.536 -2.697
H -2.819 1.600 -0.434 -0.137 -2.932 0.176
H -1.618 -0.643 1.579 -2.584 -1.549 0.591
H -0.496 0.583 1.892 0.187 -0.298 0.292
H 0.150 -2.055 0.731 -0.495 3.135 0.507
H 3.416 -1.581 1.159 -1.319 -0.192 -2.174
H 3.021 -1.459 -0.611 0.700 0.593 -2.256
H 2.273 -2.518 0.455 -4.274 -10.769 1.245
H 0.910 1.924 0.620 0.142 0.719 0.672

O=C[C@@H](O)[C@@H](O)CO

Energy above the relaxed shape: 0.147 eV

16
positions, forces
O -1.718 -1.954 0.491 -0.001 -0.004 0.000
C -0.860 -1.437 -0.190 -0.006 -0.019 0.005
C -0.940 0.038 -0.523 0.007 0.002 -0.007
O -2.111 0.576 0.039 -0.012 0.018 -0.001
C 0.239 0.872 -0.012 0.046 0.023 0.094
O 0.225 0.910 1.401 -0.015 0.004 -0.025
C 1.610 0.362 -0.410 -0.173 0.635 3.424
O 1.923 -0.858 0.231 0.012 -0.043 0.075
H -0.028 -2.013 -0.607 0.001 0.005 -0.007
H -0.966 0.119 -1.617 0.001 -0.002 -0.001
H -2.580 -0.177 0.431 0.000 -0.006 0.000
H 0.109 1.880 -0.421 -0.012 -0.006 0.007
H -0.687 1.081 1.659 -0.006 0.004 0.007
H 1.650 0.199 -1.398 0.158 -0.629 -3.639
H 2.346 1.130 -0.160 -0.004 0.023 0.067
H 1.783 -0.713 1.172 0.004 -0.004 0.000

CSCNC(=O)CC(C)(C)C

Energy above the relaxed shape: 0.550 eV

28
positions, forces
C -2.026 2.435 -0.502 1.419 0.309 -0.607
S -2.426 1.721 -2.096 0.011 -0.578 0.210
C -2.686 -0.011 -1.572 0.284 0.613 0.749
N -1.512 -0.751 -1.221 1.087 0.060 0.619
C -1.122 -0.872 0.101 -1.432 0.533 0.828
O -1.846 -0.521 1.051 0.920 -0.366 -1.509
C 0.205 -1.510 0.313 1.045 -1.093 1.714
C 1.405 -0.507 0.619 -0.335 -1.479 -1.549
C 1.104 0.331 1.811 -0.848 2.018 -0.861
C 1.653 0.360 -0.630 -3.340 -1.993 -1.632
C 2.667 -1.353 0.858 -1.144 -0.663 0.466
H -1.813 3.475 -0.702 -0.019 0.336 -0.047
H -1.116 2.021 -0.054 -0.283 -0.138 -0.177
H -2.824 2.375 0.174 -1.094 -0.226 0.868
H -3.372 -0.054 -0.723 0.180 0.102 -0.129
H -3.116 -0.496 -2.394 -0.847 -0.510 -1.254
H -0.775 -0.877 -1.921 -0.675 0.135 0.471
H 0.105 -2.216 1.224 0.073 1.181 -1.354
H 0.445 -2.160 -0.537 0.186 0.237 0.044
H 0.170 0.954 1.641 1.142 -0.676 0.336
H 1.952 0.995 1.987 -0.098 0.150 0.075
H 0.963 -0.252 2.673 -0.294 -0.812 1.171
H 1.827 -0.276 -1.568 -0.085 0.637 1.344
H 0.705 0.941 -0.879 1.364 -0.305 0.379
H 2.474 0.959 -0.504 1.864 1.751 0.293
H 2.858 -1.990 -0.007 0.220 0.124 0.033
H 3.487 -0.698 1.064 0.694 0.308 -0.051
H 2.542 -2.016 1.740 0.007 0.346 -0.432